Conformers (computed, gas phase, atoms numbered as in the SMILES, hydrogens last, ±0.4 kJ/mol):

O=C(OCCNC1(F)CCCC1)C1(CCc2ccncn2)CC1

| conformer | shape | relative energy (kJ/mol) |
| --- | --- | --- |
| 1 | O1-C2-O3-C4 -1°; C2-O3-C4-C5 179°; O3-C4-C5-N6 62°; C4-C5-N6-C7 179°; C5-N6-C7-F8 60° | 0.0 |
| 2 | O1-C2-O3-C4 2°; C2-O3-C4-C5 -80°; O3-C4-C5-N6 -86°; C4-C5-N6-C7 102°; C5-N6-C7-F8 54° | 0.1 |
| 3 | O1-C2-O3-C4 5°; C2-O3-C4-C5 69°; O3-C4-C5-N6 42°; C4-C5-N6-C7 86°; C5-N6-C7-F8 56° | 3.5 |
| 4 | O1-C2-O3-C4 0°; C2-O3-C4-C5 -81°; O3-C4-C5-N6 -177°; C4-C5-N6-C7 -55°; C5-N6-C7-F8 71° | 5.2 |
| 5 | O1-C2-O3-C4 -1°; C2-O3-C4-C5 -84°; O3-C4-C5-N6 178°; C4-C5-N6-C7 166°; C5-N6-C7-F8 57° | 7.7 |

O=C(OCCN[C@H]1CCCOC1)[C@H]1CCCSC1

| conformer | shape | relative energy (kJ/mol) |
| --- | --- | --- |
| 1 | O1-C2-O3-C4 -1°; C2-O3-C4-C5 79°; O3-C4-C5-N6 70°; C4-C5-N6-C7 -63°; C5-N6-C7-C8 174°; N6 on C7 equatorial; C2 on C13 equatorial | 0.0 |
| 2 | O1-C2-O3-C4 -3°; C2-O3-C4-C5 -104°; O3-C4-C5-N6 66°; C4-C5-N6-C7 62°; C5-N6-C7-C8 69° | 26.5 |
| 3 | O1-C2-O3-C4 -12°; C2-O3-C4-C5 -77°; O3-C4-C5-N6 -60°; C4-C5-N6-C7 -91°; C5-N6-C7-C8 165° | 26.9 |
| 4 | O1-C2-O3-C4 2°; C2-O3-C4-C5 174°; O3-C4-C5-N6 -63°; C4-C5-N6-C7 174°; C5-N6-C7-C8 69° | 37.8 |
| 5 | O1-C2-O3-C4 3°; C2-O3-C4-C5 119°; O3-C4-C5-N6 -62°; C4-C5-N6-C7 -92°; C5-N6-C7-C8 -36° | 38.7 |

O=C(OCCO)[C@H]1C[C@H](OCc2nnsn2)C[C@H]2C[C@@H](F)C[C@]21F

| conformer | shape | relative energy (kJ/mol) |
| --- | --- | --- |
| 1 | O1-C2-O3-C4 -14°; C2-O3-C4-C5 -118°; O3-C4-C5-O6 61°; C4-C5-O6-H29 -70°; O1-C2-C7-C8 -38°; C2 on C7 equatorial; O10 on C9 axial; C19 on C18 equatorial; C22 on C23 axial; F24 on C23 equatorial | 0.0 |
| 2 | O1-C2-O3-C4 0°; C2-O3-C4-C5 72°; O3-C4-C5-O6 -94°; C4-C5-O6-H29 43°; O1-C2-C7-C8 -81°; C2 on C7 equatorial; O10 on C9 axial; C19 on C18 equatorial; C22 on C23 axial; F24 on C23 equatorial; hydrogen bond O6-H···O1 1.94 Å | 0.1 |
| 3 | O1-C2-O3-C4 -10°; C2-O3-C4-C5 -80°; O3-C4-C5-O6 -56°; C4-C5-O6-H29 54°; O1-C2-C7-C8 -30°; C2 on C7 equatorial; O10 on C9 axial; C19 on C18 equatorial; C22 on C23 axial; F24 on C23 equatorial | 1.6 |
| 4 | O1-C2-O3-C4 1°; C2-O3-C4-C5 -70°; O3-C4-C5-O6 96°; C4-C5-O6-H29 -46°; O1-C2-C7-C8 -47°; C2 on C7 equatorial; O10 on C9 axial; C19 on C18 equatorial; C22 on C23 axial; F24 on C23 equatorial; hydrogen bond O6-H···O1 1.93 Å | 6.6 |
| 5 | O1-C2-O3-C4 1°; C2-O3-C4-C5 -72°; O3-C4-C5-O6 95°; C4-C5-O6-H29 -44°; O1-C2-C7-C8 -52°; C2 on C7 equatorial; O10 on C9 axial; C19 on C18 equatorial; C22 on C23 axial; F24 on C23 equatorial; hydrogen bond O6-H···O1 1.93 Å | 6.8 |

O=C(OCCO)[C@H]1C[C@H](OCc2nnsn2)C[C@@H]2C[C@@H](F)C[C@]21F

| conformer | shape | relative energy (kJ/mol) |
| --- | --- | --- |
| 1 | O1-C2-O3-C4 5°; C2-O3-C4-C5 88°; O3-C4-C5-O6 -57°; C4-C5-O6-H29 -40°; O1-C2-C7-C8 -120°; C2 on C7 axial; O10 on C9 equatorial; C19 on C18 equatorial; C22 on C23 equatorial; F24 on C23 axial; hydrogen bond O6-H···O1 2.24 Å | 0.0 |
| 2 | O1-C2-O3-C4 -5°; C2-O3-C4-C5 -78°; O3-C4-C5-O6 -64°; C4-C5-O6-H29 119°; O1-C2-C7-C8 -24°; C2 on C7 axial; O10 on C9 equatorial; C19 on C18 equatorial; C22 on C23 equatorial; F24 on C23 axial | 9.1 |
| 3 | O1-C2-O3-C4 -3°; C2-O3-C4-C5 -89°; O3-C4-C5-O6 57°; C4-C5-O6-H29 42°; O1-C2-C7-C8 -34°; C2 on C7 axial; O10 on C9 equatorial; C19 on C18 equatorial; C22 on C23 equatorial; F24 on C23 axial; hydrogen bond O6-H···O1 2.27 Å | 12.7 |
| 4 | O1-C2-O3-C4 3°; C2-O3-C4-C5 -166°; O3-C4-C5-O6 78°; C4-C5-O6-H29 -120°; O1-C2-C7-C8 158°; C2 on C7 axial; O10 on C9 equatorial; C19 on C18 equatorial; C22 on C23 equatorial; F24 on C23 axial; hydrogen bond O6-H···N14 2.07 Å | 13.0 |
| 5 | O1-C2-O3-C4 -2°; C2-O3-C4-C5 -91°; O3-C4-C5-O6 56°; C4-C5-O6-H29 44°; O1-C2-C7-C8 -59°; C2 on C7 axial; O10 on C9 equatorial; C19 on C18 equatorial; C22 on C23 equatorial; F24 on C23 axial | 14.4 |

O=C(OCCO)c1cc(CO)[nH]n1

| conformer | shape | relative energy (kJ/mol) |
| --- | --- | --- |
| 1 | O1-C2-O3-C4 -3°; C2-O3-C4-C5 -179°; O3-C4-C5-O6 61°; C4-C5-O6-H18 -57°; O1-C2-C7-C8 -3° | 0.0 |
| 2 | O1-C2-O3-C4 2°; C2-O3-C4-C5 -179°; O3-C4-C5-O6 -62°; C4-C5-O6-H18 58°; O1-C2-C7-C8 2° | 1.3 |
| 3 | O1-C2-O3-C4 4°; C2-O3-C4-C5 89°; O3-C4-C5-O6 60°; C4-C5-O6-H18 -53°; O1-C2-C7-C8 4° | 2.7 |
| 4 | O1-C2-O3-C4 -2°; C2-O3-C4-C5 -88°; O3-C4-C5-O6 -61°; C4-C5-O6-H18 54°; O1-C2-C7-C8 -1° | 4.1 |
| 5 | O1-C2-O3-C4 -4°; C2-O3-C4-C5 74°; O3-C4-C5-O6 -93°; C4-C5-O6-H18 43°; O1-C2-C7-C8 -180°; hydrogen bond O6-H···O1 1.92 Å | 4.9 |

O=C(OCCO)c1nnsc1O

| conformer | shape | relative energy (kJ/mol) |
| --- | --- | --- |
| 1 | O1-C2-O3-C4 -2°; C2-O3-C4-C5 -180°; O3-C4-C5-O6 63°; C4-C5-O6-H17 -63°; O1-C2-C7-N8 179°; hydrogen bond O12-H···O1 1.81 Å | 0.0 |
| 2 | O1-C2-O3-C4 -4°; C2-O3-C4-C5 74°; O3-C4-C5-O6 -94°; C4-C5-O6-H17 45°; O1-C2-C7-N8 -180°; hydrogen bond O6-H···O1 1.96 Å; hydrogen bond O12-H···O1 1.81 Å | 4.3 |
| 3 | O1-C2-O3-C4 0°; C2-O3-C4-C5 180°; O3-C4-C5-O6 180°; C4-C5-O6-H17 -179°; O1-C2-C7-N8 180°; hydrogen bond O12-H···O1 1.79 Å | 9.2 |
| 4 | O1-C2-O3-C4 0°; C2-O3-C4-C5 83°; O3-C4-C5-O6 177°; C4-C5-O6-H17 77°; O1-C2-C7-N8 180°; hydrogen bond O12-H···O1 1.80 Å | 9.5 |
| 5 | O1-C2-O3-C4 0°; C2-O3-C4-C5 -179°; O3-C4-C5-O6 179°; C4-C5-O6-H17 76°; O1-C2-C7-N8 -180°; hydrogen bond O12-H···O1 1.80 Å | 10.2 |